Distorted molecules, computed positions (Å), relaxed positions (Å), forces (eV/Å, ±0.009) and work on the way back, half of force times distance (eV). Atoms in the order of the SMILES, hydrogens last

# NC[C@@H]1C=CCC[C@H]1CO

{"atoms": ["N", "C", "C", "C", "C", "C", "C", "C", "C", "O", "H", "H", "H", "H", "H", "H", "H", "H", "H", "H", "H", "H", "H", "H", "H"],
 "positions": [[2.415, -0.426, -1.421], [1.812, -0.746, -0.154], [0.709, 0.165, 0.266], [0.55, 0.183, 1.765], [-0.626, 0.188, 2.423], [-1.949, 0.27, 1.737], [-1.82, 0.72, 0.298], [-0.662, -0.111, -0.428], [-0.728, 0.178, -1.882], [-0.067, -0.791, -2.684], [3.123, -1.025, -1.701], [2.775, 0.512, -1.438], [1.442, -1.764, -0.162], [2.586, -0.713, 0.634], [0.978, 1.185, -0.061], [1.485, 0.149, 2.308], [-0.605, 0.146, 3.549], [-2.423, -0.734, 1.829], [-2.59, 0.989, 2.274], [-1.517, 1.745, 0.25], [-2.754, 0.542, -0.262], [-0.883, -1.206, -0.284], [-1.743, 0.143, -2.235], [-0.38, 1.174, -2.099], [0.888, -0.712, -2.501]],
 "relaxed_positions": [[2.378, -0.414, -1.452], [1.823, -0.743, -0.134], [0.673, 0.192, 0.258], [0.545, 0.185, 1.762], [-0.611, 0.188, 2.428], [-1.942, 0.261, 1.744], [-1.781, 0.673, 0.288], [-0.678, -0.125, -0.407], [-0.733, 0.148, -1.909], [-0.054, -0.794, -2.706], [3.117, -1.061, -1.692], [2.794, 0.508, -1.431], [1.455, -1.77, -0.171], [2.587, -0.7, 0.647], [0.969, 1.207, -0.049], [1.473, 0.164, 2.324], [-0.596, 0.152, 3.51], [-2.44, -0.712, 1.806], [-2.587, 0.966, 2.273], [-1.533, 1.738, 0.24], [-2.724, 0.54, -0.245], [-0.882, -1.192, -0.264], [-1.776, 0.116, -2.224], [-0.369, 1.167, -2.102], [0.891, -0.692, -2.496]],
 "forces": [[-1.785, 1.42, -0.52], [1.291, -0.691, 1.104], [-1.673, 1.265, -0.606], [-0.423, -0.238, 0.089], [0.992, 0.134, 0.884], [-0.552, -0.167, 0.494], [1.039, -2.03, -0.813], [-0.909, -0.519, 1.832], [0.349, -0.739, -1.036], [0.28, 0.128, -0.048], [1.439, -1.382, -0.337], [0.079, 0.212, 0.081], [-0.042, -0.279, -0.192], [-0.215, -0.089, 0.007], [0.157, -0.035, 0.168], [-0.023, -0.006, 0.259], [-0.077, 0.068, -1.313], [0.038, 0.655, -0.231], [0.117, -0.372, -0.023], [-0.118, 0.815, -0.013], [0.374, 0.318, 0.278], [0.065, 0.86, -0.116], [-0.601, -0.009, 0.077], [0.392, 0.626, -0.07], [-0.189, 0.056, 0.043]],
 "work": [[0.05], [0.017], [0.05], [0.001], [0.01], [0.001], [0.072], [0.03], [0.024], [0.002], [0.019], [0.001], [0.001], [-0.001], [0.0], [0.002], [0.025], [0.01], [0.004], [-0.002], [0.008], [0.005], [0.01], [0.0], [0.0]]}

Sum of the work: 0.339 eV. Energy above the relaxed shape: 0.343 eV

# O=CC[C@@H](Br)CCCl

{"atoms": ["O", "C", "C", "C", "Br", "C", "C", "Cl", "H", "H", "H", "H", "H", "H", "H", "H"],
 "positions": [[-0.133, 2.358, -0.891], [-1.096, 2.021, -0.262], [-1.031, 0.981, 0.88], [0.078, 0.172, 0.419], [0.282, -0.922, 2.276], [0.119, -0.87, -0.554], [1.335, -1.692, -0.8], [1.275, -2.746, -2.109], [-1.619, 2.67, -0.281], [-1.19, 1.418, 1.796], [-2.172, 0.611, 0.714], [1.114, 0.852, 0.627], [-0.081, -0.12, -1.42], [-0.764, -1.504, -0.516], [2.279, -0.965, -0.75], [1.837, -2.144, 0.413]],
 "relaxed_positions": [[-0.106, 2.315, -1.005], [-1.029, 2.117, -0.253], [-1.059, 1.024, 0.785], [0.149, 0.113, 0.718], [0.23, -0.919, 2.384], [0.106, -0.829, -0.473], [1.387, -1.618, -0.64], [1.268, -2.697, -2.057], [-1.923, 2.765, -0.275], [-1.127, 1.515, 1.759], [-1.987, 0.457, 0.671], [1.062, 0.701, 0.717], [-0.054, -0.224, -1.367], [-0.739, -1.51, -0.369], [2.234, -0.96, -0.815], [1.588, -2.247, 0.22]],
 "forces": [[2.512, -0.985, -2.076], [11.861, -10.902, 3.181], [-5.301, -0.078, -6.329], [5.211, 0.112, 6.959], [0.292, -0.031, -0.046], [-2.025, 1.054, -3.484], [4.857, 2.395, 5.876], [-0.015, -0.84, -0.8], [-14.204, 13.428, 0.002], [0.959, 1.0, 2.196], [2.482, -0.572, 0.394], [-2.776, -2.032, -1.277], [0.444, -1.653, 0.036], [-0.156, 0.024, 0.193], [-1.861, -1.197, -1.335], [-2.281, 0.277, -3.488]],
 "work": [[0.173], [-0.112], [0.373], [1.222], [-0.01], [-0.106], [0.685], [-0.041], [2.797], [0.038], [0.265], [0.168], [0.093], [0.012], [0.082], [0.606]]}

Sum of the work: 6.246 eV. Energy above the relaxed shape: 6.216 eV